## Bond dissociation enthalpies, computed (isolated molecules, 298.15 K, from a machine-learned potential, ±0.4 kcal/mol)

### C=CCOC(Br)C=C

bond: radicals formed | bond dissociation enthalpy (kcal/mol)
C-C: vinyl radical, [CH]=C + [CH2]OC(Br)C=C | 99.0
C-O: allyl radical, [CH2]C=C + C=CC([O])Br | 72.8
C-O: C=CC[O] + C=C[CH]Br | 74.8
C-Br: C=C[CH]OCC=C + bromine atom, [Br] | 55.1
C-C: C=CCO[CH]Br + vinyl radical, [CH]=C | 99.0
C-H: [CH]=CCOC(Br)C=C + hydrogen atom, [H] | 111.2
C-H: C=[C]COC(Br)C=C + hydrogen atom, [H] | 109.0
C-H: C=C[CH]OC(Br)C=C + hydrogen atom, [H] | 82.7
C-H: C=CCO[C](Br)C=C + hydrogen atom, [H] | 86.2
C-H: C=[C]C(Br)OCC=C + hydrogen atom, [H] | 108.3
C-H: [CH]=CC(Br)OCC=C + hydrogen atom, [H] | 112.4

### C=C=CCB(O)O

C-C: [CH]=C=C + [CH2]B(O)O | 76.2
C-B: [CH2]C=C=C + O[B]O | 91.8
B-O: C=C=CC[B]O + hydroxyl radical, [OH] | 150.5
C-H: [CH]=C=CCB(O)O + hydrogen atom, [H] | 88.8
C-H: C=C=[C]CB(O)O + hydrogen atom, [H] | 86.1
C-H: C=C=C[CH]B(O)O + hydrogen atom, [H] | 83.6
O-H: C=C=CCB([O])O + hydrogen atom, [H] | 114.8

### Clc1cn[nH]c1

C-Cl: chlorine atom, [Cl] + [c]1cn[nH]c1 | 101.0
C-H: Clc1[c]n[nH]c1 + hydrogen atom, [H] | 118.9
N-H: ClC1=C[N]N=C1 + hydrogen atom, [H] | 104.9
C-H: Clc1[c][nH]nc1 + hydrogen atom, [H] | 121.2

### C#CCCC(C)CO

C-C: [C]#C + [CH2]CC(C)CO | 126.1
C-C: C#C[CH2] + [CH2]C(C)CO | 79.0
C-C: C#CC[CH2] + C[CH]CO | 89.7
C-C: C#CCC[CH]CO + methyl radical, [CH3] | 89.7
C-C: C#CCC[CH]C + [CH2]O | 85.8
C-O: C#CCCC([CH2])C + hydroxyl radical, [OH] | 95.0
C-H: [C]#CCCC(C)CO + hydrogen atom, [H] | 133.4
C-H: C#C[CH]CC(C)CO + hydrogen atom, [H] | 88.3
C-H: C#CC[CH]C(C)CO + hydrogen atom, [H] | 99.6
C-H: C#CCC[C](C)CO + hydrogen atom, [H] | 96.7
C-H: C#CCCC([CH2])CO + hydrogen atom, [H] | 101.5
C-H: C#CCCC(C)[CH]O + hydrogen atom, [H] | 94.5
O-H: C#CCCC(C)C[O] + hydrogen atom, [H] | 105.1